Electron affinities of radicals (computed, isolated molecules, 298.15 K, ±0.6 kcal/mol)

radical: anion | electron affinity (kcal/mol)
CCC1CC(=O)N(C[NH])C1: CCC1CC(=O)N(C[NH-])C1 | 32.1
CC(=O)Oc1cccc(O[CH]C(N)=O)c1: CC(=O)Oc1cccc(O[CH-]C(N)=O)c1 | 38.8
CCC1[CH]C(=O)N(CN)C1: CCC1[CH-]C(=O)N(CN)C1 | 39.6
C=CC(OCC=CS)c1ccc([NH])cc1: C=CC(OCC=CS)c1ccc([NH-])cc1 | 45.4
C=CC(OCC=C[S])c1ccc(N)cc1: C=CC(OCC=C[S-])c1ccc(N)cc1 | 58.0
CC(C)c1cccc2c1[N]C(CN)=C2: CC(C)c1cccc2cc(CN)[n-]c12 | 59.8
[CH2]C(=O)Oc1cccc(OCC(N)=O)c1: [CH2-]C(=O)Oc1cccc(OCC(N)=O)c1 | 60.1
CN(C)C[N]S(=O)(=O)c1ccccc1: CN(C)C[N-]S(=O)(=O)c1ccccc1 | 73.9
CC(=O)Oc1cccc(OCC([NH])=O)c1: CC(=O)Oc1cccc(OCC([NH-])=O)c1 | 74.2